Computed tautomers (gas phase, 298.15 K, machine-learned potential, ±0.02 eV)

tautomer A: tautomer B | ΔH (A to B) (eV) | ΔG (A to B) (eV)
C#CCCC(=O)C(=O)CBr: C#CCCC(=O)C(O)=CBr | 0.090 | 0.108
C#CCCC(=O)C(=O)CBr: C#CC=CC(O)=C(O)CBr | 0.366 | 0.404
C#CCCC(=O)C(=O)CBr: C#CCC=C(O)C(=O)CBr | 0.126 | 0.156
C#CCCC(=O)C(=O)CBr: C#CC=CC(=O)C(O)CBr | 0.219 | 0.251
C#CCCC(=O)C(=O)CP(C)C: C#CC=CC(O)C(O)=CP(C)C | 0.807 | 0.835
C#CCCC(=O)C(=O)CP(C)C: C#CCC=C(O)C(O)=CP(C)C | 0.614 | 0.632
C#CCCC(=O)C(=O)CP(C)C: C#CC=CC(=O)C(O)CP(C)C | 0.420 | 0.456
C#CCCC(=O)C(=O)CP(C)C: C#CCCC(=O)C(O)=CP(C)C | 0.098 | 0.112
C#CCCC(=O)C(C)=O: C#CC=CC(=O)C(C)O | 0.334 | 0.371
C#CCCC(=O)C(C)=O: C#CCC=C(O)C(=C)O | 0.772 | 0.833
C#CCCC(=O)C(C)=O: C#CC=CC(O)=C(C)O | 0.449 | 0.508
C#CCCC(=O)C(C)=O: C#CCC=C(O)C(C)=O | 0.111 | 0.146
C=C(C)CC(=O)C(=O)CCC#N: C=C(C)CC(O)C(=O)C=CC#N | 0.470 | 0.502
C=C(C)CC(=O)C(=O)CCC#N: CC(C)C=C(O)C(=O)C=CC#N | 0.110 | 0.129
C=C(C)CC(=O)C(=O)CCC#N: CC(C)=CC(=O)C(O)C=CC#N | 0.242 | 0.254
C=C(C)CC(=O)C(=O)CCC#N: C=C(C)CC(=O)C(O)=CCC#N | 0.117 | 0.147
C=C(C)CC(=O)C(=O)CCN: CC(C)=CC(=O)C(=O)CCN | -0.111 | -0.138
C=C(C)CC(=O)C(=O)CCN: C=C(C)C=C(O)C(=O)CCN | 0.010 | 0.029
C=C(C)CC(=O)C(=O)CCN: C=C(C)CC(=O)C(O)=CCN | 0.141 | 0.168
C=C(C)CC(=O)C(=O)CCN: CC(C)=CC(=O)C(O)=CCN | 0.006 | -0.015
C=C(C)CC(=O)C(=O)CS(C)(=O)=O: C=C(C)C=C(O)C(=O)CS(C)(=O)=O | -0.037 | 0.000
C=C(C)CC(=O)C(=O)CS(C)(=O)=O: C=C(C)CC(=O)C(O)=CS(C)(=O)=O | 0.104 | 0.138
C=C(C)CC(=O)C(=O)CS(C)(=O)=O: CC(C)=CC(=O)C(O)=CS(C)(=O)=O | -0.046 | -0.043
C=C(C)CC(=O)C(=O)CS(C)(=O)=O: CC(C)=CC(=O)C(=O)CS(C)(=O)=O | -0.154 | -0.172
C=C(C)CC(=O)C(=O)C[Si](C)(C)C: C=C(C)C=C(O)C(=O)C[Si](C)(C)C | 0.004 | 0.031
C=C(C)CC(=O)C(=O)C[Si](C)(C)C: C=C(C)C=C(O)C(O)=C[Si](C)(C)C | 0.694 | 0.694
C=C(C)CC(=O)C(=O)C[Si](C)(C)C: CC(C)=CC(=O)C(O)=C[Si](C)(C)C | 0.104 | 0.082
C=C(C)CC(=O)C(=O)C[Si](C)(C)C: C=C(C)CC(=O)C(O)=C[Si](C)(C)C | 0.251 | 0.250
C=CCC(=O)C(=O)CBr: CC=CC(=O)C(O)=CBr | -0.114 | -0.095
C=CCC(=O)C(=O)CBr: C=CCC(=O)C(O)=CBr | 0.095 | 0.119
C=CCC(=O)C(=O)CBr: C=CC=C(O)C(O)=CBr | 0.334 | 0.363
C=CCC(=O)C(=O)CBr: CC=CC(=O)C(=O)CBr | -0.207 | -0.207